Calculated enthalpies of homolysis of ON=Cc1c2cnccc2nc2c(NO)nncc12 (isolated molecules, 298.15 K, from a machine-learned potential, ±3 kJ/mol)

bond,radicals formed,enthalpy of homolysis (kJ/mol)
N-O,[NH]c1nncc2c(C=NO)c3cnccc3nc12 + [OH] (hydroxyl radical),239
N-O,[OH] (hydroxyl radical) + [N]=Cc1c2cnccc2nc2c(NO)nncc12,265
O-H,[O]Nc1nncc2c(C=NO)c3cnccc3nc12 + [H] (hydrogen atom),332
N-H,O[N]c1nncc2c(C=NO)c3cnccc3nc12 + [H] (hydrogen atom),338
O-H,[O]N=Cc1c2cnccc2nc2c(NO)nncc12 + [H] (hydrogen atom),354
C-N,ON=Cc1c2cnn[c]c2nc2ccncc12 + [NH]O,366
C-H,ON=[C]c1c2cnccc2nc2c(NO)nncc12 + [H] (hydrogen atom),405
C-H,ON=Cc1c2[c]nccc2nc2c(NO)nncc12 + [H] (hydrogen atom),434
C-H,ON=Cc1c2[c]nnc(NO)c2nc2ccncc12 + [H] (hydrogen atom),443
C-C,[CH]=NO + ONc1nncc2[c]c3cnccc3nc12,455
C-H,ON=Cc1c2cn[c]cc2nc2c(NO)nncc12 + [H] (hydrogen atom),458
C-H,ON=Cc1c2cnc[c]c2nc2c(NO)nncc12 + [H] (hydrogen atom),483